A distorted molecule, calculated positions (Å), relaxed positions (Å), forces (eV/Å, ±0.009) and work on the way back, half of force times distance (eV). Atoms in the order of the SMILES, hydrogens last

**O=C(O)CC[C@H](F)[C@H]1CO1**

O1: at (-0.060, 0.646, -2.371); relaxed (-0.088, 0.669, -2.399); force (-1.788, -0.917, -1.439); work (0.035)
C2: at (0.710, 1.214, -1.679); relaxed (0.703, 1.161, -1.635); force (0.410, -0.116, 0.332); work (0.009)
O3: at (1.948, 1.458, -2.091); relaxed (1.957, 1.490, -2.001); force (0.729, 1.877, 5.079); work (0.262)
C4: at (0.428, 1.614, -0.293); relaxed (0.442, 1.505, -0.196); force (-1.243, -4.848, 2.250); work (0.365)
C5: at (-1.001, 1.082, 0.296); relaxed (-0.941, 1.081, 0.277); force (1.550, 0.178, -11.397); work (0.155)
C6: at (-1.312, -0.357, 0.381); relaxed (-1.127, -0.421, 0.339); force (9.263, -2.244, -3.263); work (0.997)
F7: at (-2.456, -0.586, 0.828); relaxed (-2.409, -0.669, 0.829); force (-5.040, -0.982, 2.037); work (-0.077)
C8: at (-0.112, -1.151, 1.273); relaxed (-0.157, -1.104, 1.257); force (-2.652, 0.881, -5.740); work (0.126)
C9: at (0.182, -2.521, 1.074); relaxed (0.246, -2.483, 1.004); force (-1.540, 1.732, -9.010); work (0.299)
O10: at (1.157, -1.393, 0.613); relaxed (1.113, -1.395, 0.667); force (-1.947, -0.796, 1.752); work (0.091)
H11: at (2.043, 1.292, -2.960); relaxed (2.042, 1.242, -2.930); force (0.195, -1.168, -4.647); work (-0.041)
H12: at (1.163, 1.109, 0.347); relaxed (1.236, 1.056, 0.400); force (0.257, -0.511, -0.401); work (0.012)
H13: at (0.736, 2.544, -0.066); relaxed (0.560, 2.585, -0.099); force (-0.055, 3.726, 0.401); work (0.075)
H14: at (-1.178, 1.381, 1.136); relaxed (-1.120, 1.484, 1.275); force (-1.566, 4.398, 9.397); work (0.834)
H15: at (-1.738, 1.583, -0.458); relaxed (-1.702, 1.488, -0.388); force (0.770, -1.019, 1.514); work (0.115)
H16: at (-1.043, -0.813, -0.601); relaxed (-1.057, -0.863, -0.655); force (-1.167, 0.038, 0.234); work (0.001)
H17: at (-0.231, -0.787, 2.176); relaxed (-0.109, -0.722, 2.271); force (0.738, 1.669, 4.782); work (0.326)
H18: at (0.493, -3.007, 1.831); relaxed (0.588, -3.096, 1.827); force (2.365, -3.694, 4.922); work (0.267)
H19: at (-0.175, -3.141, 0.052); relaxed (-0.181, -3.004, 0.157); force (0.721, 1.794, 3.196); work (0.289)

Sum of the work: 4.140 eV. Energy above the relaxed shape: 4.059 eV